# Bond dissociation enthalpies (calculated, gas phase, 298.15 K, ±0.019 eV)

## ClC1C=COC1

bond: radicals formed; bond dissociation enthalpy (eV)
C-Cl: [Cl] + [CH]1C=COC1; 2.965
C-H: Cl[C]1C=COC1 + [H]; 3.691
C-H: ClC1[C]=COC1 + [H]; 5.207
C-H: ClC1C=[C]OC1 + [H]; 5.055
C-H: ClC1[CH]OC=C1 + [H]; 3.995

## CC(=O)CCN=[N+]=[N-]

C-C: [CH3] + [N-]=[N+]=NCC[C]=O; 3.719
C-C: C[C]=O + [CH2]CN=[N+]=[N-]; 3.677
C-C: [CH2]C(C)=O + [CH2]N=[N+]=[N-]; 3.307
C-N: [CH2]CC(C)=O + [N]=[N+]=[N-]; 3.142
C-H: [CH2]C(=O)CCN=[N+]=[N-] + [H]; 4.198
C-H: CC(=O)[CH]CN=[N+]=[N-] + [H]; 4.070
C-H: CC(=O)C[CH]N=[N+]=[N-] + [H]; 3.974